Relaxed molecules: calculated positions (pm); atoms in the order of the SMILES, hydrogens last

COC(CF)(C[N+](=O)[O-])OC

C1: at (-93.4, -30.6, 220.1)
O2: at (-55.3, -88.1, 95.8)
C3: at (-26.3, 3.1, -6.1)
C4: at (-136.3, 106.2, -27.2)
F5: at (-256.7, 41.2, -45.7)
C6: at (-9.8, -89.9, -127.0)
N7: at (50.5, -17.8, -242.4)
O8: at (-21.9, 57.5, -305.6)
O9: at (168.7, -38.1, -266.1)
O10: at (86.4, 81.2, 20.2)
C11: at (205.1, 9.6, 53.7)
H12: at (-195.2, 8.0, 215.8)
H13: at (-24.8, 48.9, 249.4)
H14: at (-88.9, -111.0, 292.8)
H15: at (-114.9, 166.3, -115.1)
H16: at (-144.0, 170.1, 60.5)
H17: at (56.4, -172.0, -102.3)
H18: at (-107.4, -125.5, -158.4)
H19: at (186.5, -60.6, 134.9)
H20: at (244.8, -43.3, -32.7)
H21: at (276.6, 84.6, 85.6)

Bonds of each atom but hydrogen, with their lengths:
C1: O2 142.2, H12 109.0, H13 109.0, H14 108.5
O2: C1 142.2, C3 139.8
C3: O2 139.8, C4 152.2, C6 153.4, O10 139.6
C4: C3 152.2, F5 138.1, H15 108.6, H16 108.8
F5: C4 138.1
C6: C3 153.4, N7 148.8, H17 108.3, H18 108.5
N7: C6 148.8, O8 122.1, O9 122.2
O8: N7 122.1
O9: N7 122.2
O10: C3 139.6, C11 142.6
C11: O10 142.6, H19 108.9, H20 108.8, H21 108.4

COP(=O)(CCCl)OC

C1: at (-151.0, 212.2, 66.9)
O2: at (-30.4, 136.1, 83.7)
P3: at (-20.4, -6.7, 15.3)
O4: at (-147.5, -78.7, 8.3)
C5: at (60.0, 20.0, -142.7)
C6: at (74.2, -109.3, -220.2)
Cl7: at (148.6, -78.6, -379.9)
O8: at (95.2, -74.8, 97.9)
C9: at (64.5, -125.0, 229.0)
H10: at (-144.9, 295.1, 136.6)
H11: at (-157.4, 250.4, -34.7)
H12: at (-237.6, 150.3, 88.4)
H13: at (157.2, 66.5, -125.7)
H14: at (-1.8, 90.4, -198.6)
H15: at (-22.5, -155.2, -238.3)
H16: at (138.7, -179.9, -168.8)
H17: at (152.7, -178.1, 262.9)
H18: at (-20.7, -192.3, 224.1)
H19: at (43.0, -42.2, 296.2)

Bonds of each atom but hydrogen, with their lengths:
C1: O2 143.6, H10 108.5, H11 108.7, H12 108.6
O2: C1 143.6, P3 158.7
P3: O2 158.7, O4 146.2, C5 179.3, O8 157.6
O4: P3 146.2
C5: P3 179.3, C6 151.4, H13 109.1, H14 109.1
C6: C5 151.4, Cl7 178.8, H15 108.6, H16 108.6
Cl7: C6 178.8
O8: P3 157.6, C9 143.7
C9: O8 143.7, H17 108.4, H18 108.7, H19 108.8